## Reaction enthalpies from bond strengths, calculated (gas phase, 298.15 K, bond dissociation enthalpies in kJ/mol, ±2 kJ/mol)

CC=CC(=O)CC1CC1 + ammonia (N) -> aminomethylcyclopropane (NCC1CC1) + CC=CC=O: ΔH 57.3 kJ/mol
  broken: C-C in CC=CC(=O)CC1CC1 333.4, N-H in ammonia (N) 448.6
  formed: C-N in aminomethylcyclopropane (NCC1CC1) 347.3, C-H in CC=CC=O 377.4